Computed deprotonation enthalpies (isolated molecules, 298.15 K, machine-learned potential, ±2 kJ/mol)

NCC(O)C(=O)OCO

| ion formed | atom | deprotonation enthalpy (kJ/mol) |
| --- | --- | --- |
| NC[C-](O)C(=O)OCO | C | 1500 |
| NCC([O-])C(=O)OCO | O | 1513 |

NCCOC(=O)C(O)S

| ion formed | atom | deprotonation enthalpy (kJ/mol) |
| --- | --- | --- |
| NCCOC(=O)C(O)[S-] | S | 1394 |
| NCCOC(=O)[C-](O)S | C | 1502 |
| [NH-]CCOC(=O)C(O)S | N | 1609 |